Calculated electron affinities of radicals (gas phase, 298.15 K, from a machine-learned potential, ±0.02 eV)

{"radical": "[O]Cc1cscc1Cc1ccccc1", "anion": "[O-]Cc1cscc1Cc1ccccc1", "electron_affinity_ev": 2.390}
{"radical": "[CH2]S(=O)(=O)c1cccc(C(C)(C)C)c1", "anion": "[CH2-]S(=O)(=O)c1cccc(C(C)(C)C)c1", "electron_affinity_ev": 2.350}
{"radical": "[O]S(=O)(=O)Cc1ccco1", "anion": "O=S(=O)([O-])Cc1ccco1", "electron_affinity_ev": 4.691}
{"radical": "O=S(=O)(O)[CH]c1ccco1", "anion": "O=S(=O)(O)[CH-]c1ccco1", "electron_affinity_ev": 2.118}
{"radical": "CC(=O)C=C([O])N(C)C", "anion": "CC(=O)C=C([O-])N(C)C", "electron_affinity_ev": 2.546}